Effects of one substituent (computed, isolated molecules, 298.15 K, from a machine-learned potential, ±0.6 kcal/mol)

Loss of hydrogen from the alcohol:

| substituent | molecule | product | reaction enthalpy (kcal/mol) |
| --- | --- | --- | --- |
| allyl | C=CCCC(CO)S(C)(=O)=O | C=CCCC(C=O)S(C)(=O)=O + [H][H] | 19.5 |
| hydroxy | CS(=O)(=O)C(CO)CO | CS(=O)(=O)C(C=O)CO + [H][H] | 20.4 |
| methoxymethyl | COCCC(CO)S(C)(=O)=O | COCCC(C=O)S(C)(=O)=O + [H][H] | 20.6 |
| H | CC(CO)S(C)(=O)=O | CC(C=O)S(C)(=O)=O + [H][H] | 20.8 |
| 4-chlorophenyl | CS(=O)(=O)C(CO)Cc1ccc(Cl)cc1 | CS(=O)(=O)C(C=O)Cc1ccc(Cl)cc1 + [H][H] | 21.4 |

Proton affinity:

| substituent | molecule | product | proton affinity (kcal/mol) |
| --- | --- | --- | --- |
| bromo | Brc1ccc2ccc(-c3ccccc3)cc2n1 | Brc1ccc2ccc(-c3ccccc3)cc2[nH+]1 | 225.1 |
| hydroxy | Oc1ccc2ccc(-c3ccccc3)cc2n1 | Oc1ccc2ccc(-c3ccccc3)cc2[nH+]1 | 226.2 |
| formyl | O=Cc1ccc2ccc(-c3ccccc3)cc2n1 | O=Cc1ccc2ccc(-c3ccccc3)cc2[nH+]1 | 226.6 |
| ethynyl | C#Cc1ccc2ccc(-c3ccccc3)cc2n1 | C#Cc1ccc2ccc(-c3ccccc3)cc2[nH+]1 | 231.0 |
| hydroxymethyl | OCc1ccc2ccc(-c3ccccc3)cc2n1 | OCc1ccc2ccc(-c3ccccc3)cc2[nH+]1 | 234.3 |

| substituent | molecule | product | proton affinity (kcal/mol) |
| --- | --- | --- | --- |
| chloro | NC(C(=O)NCCl)C1CC1 | [NH3+]C(C(=O)NCCl)C1CC1 | 220.9 |
| hydroxy | NC(C(=O)NCO)C1CC1 | [NH3+]C(C(=O)NCO)C1CC1 | 221.8 |
| carboxy | NC(C(=O)NCC(=O)O)C1CC1 | [NH3+]C(C(=O)NCC(=O)O)C1CC1 | 226.1 |
| vinyl | C=CCNC(=O)C(N)C1CC1 | C=CCNC(=O)C([NH3+])C1CC1 | 226.5 |
| aminomethyl | NCCNC(=O)C(N)C1CC1 | NCCNC(=O)C([NH3+])C1CC1 | 229.3 |